Conformers, calculated (isolated molecules, atoms numbered as in the SMILES, hydrogens last, ±0.4 kJ/mol)

**CC(C)(C)Oc1ccc(B(O)O)c(/C=C\c2ccco2)c1**

conformer,shape,energy above the lowest (kJ/mol)
1,C1-C2-O5-C6 -60°; C2-O5-C6-C7 94°; C8-C9-B10-O11 -12°; C9-B10-O11-H33 178°; C9-B10-O12-H34 -2°,0.00
2,C1-C2-O5-C6 176°; C2-O5-C6-C7 -173°; C8-C9-B10-O11 152°; C9-B10-O11-H33 -1°; C9-B10-O12-H34 -6°,12.53
3,C1-C2-O5-C6 70°; C2-O5-C6-C7 -10°; C8-C9-B10-O11 125°; C9-B10-O11-H33 179°; C9-B10-O12-H34 -12°,20.02
4,C1-C2-O5-C6 177°; C2-O5-C6-C7 91°; C8-C9-B10-O11 -172°; C9-B10-O11-H33 -179°; C9-B10-O12-H34 -179°,21.70
5,C1-C2-O5-C6 46°; C2-O5-C6-C7 -106°; C8-C9-B10-O11 -176°; C9-B10-O11-H33 -179°; C9-B10-O12-H34 -179°,21.92

**CC(C)(C)Oc1cn[nH]n1**

conformer,shape,energy above the lowest (kJ/mol)
1,C1-C2-O5-C6 63°; C2-O5-C6-C7 180°,0.00
2,C1-C2-O5-C6 63°; C2-O5-C6-C7 0°,11.65

**CC(C)(C)Oc1cnc(/N=N/c2ccnc3sc(/C=N/O)nc23)s1**

conformer,shape,energy above the lowest (kJ/mol)
1,C1-C2-O5-C6 59°; C2-O5-C6-C7 6°; N8-C9-N10-N11 -180°; N10-N11-C12-C13 9°; S17-C18-C19-N20 0°,0.00
2,C1-C2-O5-C6 179°; C2-O5-C6-C7 4°; N8-C9-N10-N11 -179°; N10-N11-C12-C13 17°; S17-C18-C19-N20 -1°,0.13
3,C1-C2-O5-C6 -78°; C2-O5-C6-C7 -114°; N8-C9-N10-N11 -5°; N10-N11-C12-C13 -20°; S17-C18-C19-N20 -1°,17.92
4,C1-C2-O5-C6 -179°; C2-O5-C6-C7 95°; N8-C9-N10-N11 1°; N10-N11-C12-C13 143°; S17-C18-C19-N20 -1°,19.84
5,C1-C2-O5-C6 57°; C2-O5-C6-C7 88°; N8-C9-N10-N11 -6°; N10-N11-C12-C13 142°; S17-C18-C19-N20 0°,19.93

**CC(C)(C)Oc1cnc(/N=N/c2ccnc3sc(/C=N\O)nc23)s1**

conformer,shape,energy above the lowest (kJ/mol)
1,C1-C2-O5-C6 178°; C2-O5-C6-C7 3°; N8-C9-N10-N11 -180°; N10-N11-C12-C13 7°; S17-C18-C19-N20 -1°,0.00
2,C1-C2-O5-C6 59°; C2-O5-C6-C7 6°; N8-C9-N10-N11 -180°; N10-N11-C12-C13 4°; S17-C18-C19-N20 -180°; hydrogen bond O21-H···N22 1.76 Å,0.66
3,C1-C2-O5-C6 64°; C2-O5-C6-C7 -2°; N8-C9-N10-N11 178°; N10-N11-C12-C13 143°; S17-C18-C19-N20 0°,7.82
4,C1-C2-O5-C6 179°; C2-O5-C6-C7 92°; N8-C9-N10-N11 -3°; N10-N11-C12-C13 162°; S17-C18-C19-N20 -176°; hydrogen bond O21-H···N22 1.73 Å,18.04
5,C1-C2-O5-C6 61°; C2-O5-C6-C7 3°; N8-C9-N10-N11 -7°; N10-N11-C12-C13 -29°; S17-C18-C19-N20 -1°,22.54

**CC(C)(C)Oc1coc2c1CNCO2**

conformer,shape,energy above the lowest (kJ/mol)
1,C1-C2-O5-C6 -57°; C2-O5-C6-C7 -93°,0.00
2,C1-C2-O5-C6 -67°; C2-O5-C6-C7 83°,1.85
3,C1-C2-O5-C6 61°; C2-O5-C6-C7 3°,2.15
4,C1-C2-O5-C6 173°; C2-O5-C6-C7 87°,18.28

**CC(C)(C)S[C@@H]1CC[C@@H]2NCN[C@@](Br)(CO)[C@]2(/C=N/O)C1**

conformer,shape,energy above the lowest (kJ/mol)
1,C1-C2-S5-C6 -176°; C2-S5-C6-C7 -138°; N12-C13-C15-O16 -46°; C13-C15-O16-H43 -67°; C13-C17-C18-N19 -105°; S5 on C6 equatorial; N10 on C9 axial; C13 on C17 equatorial; C18 on C17 axial; C8 on C9 equatorial; Br14 on C13 equatorial; C15 on C13 axial; C18 on C17 equatorial; C21 on C17 axial,0.00
2,C1-C2-S5-C6 -39°; C2-S5-C6-C7 -66°; N12-C13-C15-O16 72°; C13-C15-O16-H43 82°; C13-C17-C18-N19 86°; S5 on C6 equatorial; N10 on C9 axial; C13 on C17 equatorial; C18 on C17 axial; C8 on C9 equatorial; Br14 on C13 equatorial; C15 on C13 axial; C18 on C17 equatorial; C21 on C17 axial; hydrogen bond O16-H···N19 2.11 Å,11.99
3,C1-C2-S5-C6 -164°; C2-S5-C6-C7 83°; N12-C13-C15-O16 -46°; C13-C15-O16-H43 -68°; C13-C17-C18-N19 -105°; S5 on C6 equatorial; N10 on C9 axial; C13 on C17 equatorial; C18 on C17 axial; C8 on C9 equatorial; Br14 on C13 equatorial; C15 on C13 axial; C18 on C17 equatorial; C21 on C17 axial,15.07
4,C1-C2-S5-C6 86°; C2-S5-C6-C7 -70°; N12-C13-C15-O16 -171°; C13-C15-O16-H43 55°; C13-C17-C18-N19 -106°; S5 on C6 equatorial; N10 on C9 axial; C13 on C17 equatorial; C18 on C17 axial; C8 on C9 equatorial; Br14 on C13 equatorial; C15 on C13 axial; C18 on C17 equatorial; C21 on C17 axial,15.65
5,C1-C2-S5-C6 87°; C2-S5-C6-C7 -69°; N12-C13-C15-O16 -44°; C13-C15-O16-H43 96°; C13-C17-C18-N19 103°; S5 on C6 equatorial; N10 on C9 axial; C13 on C17 equatorial; C18 on C17 axial; C8 on C9 equatorial; Br14 on C13 equatorial; C15 on C13 axial; C18 on C17 equatorial; C21 on C17 axial,19.60